Conformers (computed, gas phase, atoms numbered as in the SMILES, hydrogens last, ±0.1 kcal/mol)

**C[S@@](=O)/C=C\C(=O)OCc1ccccc1**

{"conformer": "1", "shape": "C1-S2-C4-C5 87°; C4-C5-C6-O7 -11°; C5-C6-O8-C9 177°; C6-O8-C9-C10 -83°; O8-C9-C10-C11 -76°", "energy_above_the_lowest_kcal_per_mol": 0.00}
{"conformer": "2", "shape": "C1-S2-C4-C5 85°; C4-C5-C6-O7 -8°; C5-C6-O8-C9 178°; C6-O8-C9-C10 -80°; O8-C9-C10-C11 107°", "energy_above_the_lowest_kcal_per_mol": 0.02}
{"conformer": "3", "shape": "C1-S2-C4-C5 87°; C4-C5-C6-O7 -12°; C5-C6-O8-C9 179°; C6-O8-C9-C10 -85°; O8-C9-C10-C11 97°", "energy_above_the_lowest_kcal_per_mol": 0.03}
{"conformer": "4", "shape": "C1-S2-C4-C5 86°; C4-C5-C6-O7 -11°; C5-C6-O8-C9 -178°; C6-O8-C9-C10 86°; O8-C9-C10-C11 81°", "energy_above_the_lowest_kcal_per_mol": 0.09}
{"conformer": "5", "shape": "C1-S2-C4-C5 87°; C4-C5-C6-O7 -11°; C5-C6-O8-C9 -180°; C6-O8-C9-C10 -177°; O8-C9-C10-C11 95°", "energy_above_the_lowest_kcal_per_mol": 0.70}

**O=Cc1coc(-c2ccccc2)n1**

{"conformer": "1", "shape": "O1-C2-C3-C4 0°; O5-C6-C7-C8 180°", "energy_above_the_lowest_kcal_per_mol": 0.00}
{"conformer": "2", "shape": "O1-C2-C3-C4 180°; O5-C6-C7-C8 0°", "energy_above_the_lowest_kcal_per_mol": 1.94}

**COC[C@@H]1NC(=O)[C@H]1C(F)F**

{"conformer": "1", "shape": "C1-O2-C3-C4 178°; O2-C3-C4-N5 -67°; C6-C8-C9-F10 172°", "energy_above_the_lowest_kcal_per_mol": 0.00}
{"conformer": "2", "shape": "C1-O2-C3-C4 179°; O2-C3-C4-N5 56°; C6-C8-C9-F10 53°", "energy_above_the_lowest_kcal_per_mol": 0.73}
{"conformer": "3", "shape": "C1-O2-C3-C4 179°; O2-C3-C4-N5 -66°; C6-C8-C9-F10 165°", "energy_above_the_lowest_kcal_per_mol": 1.10}
{"conformer": "4", "shape": "C1-O2-C3-C4 -82°; O2-C3-C4-N5 -65°; C6-C8-C9-F10 54°", "energy_above_the_lowest_kcal_per_mol": 1.39}
{"conformer": "5", "shape": "C1-O2-C3-C4 179°; O2-C3-C4-N5 54°; C6-C8-C9-F10 -78°", "energy_above_the_lowest_kcal_per_mol": 2.11}

**C[C@@H](CB(O)O)O/N=C/[C@H]1C[C@@H](F)[C@]2(CCO)CC[C@@H](N)O[C@@H]2C1**

{"conformer": "1", "shape": "C1-C2-C3-B4 65°; C2-C3-B4-O5 27°; C3-B4-O5-H31 -1°; C3-B4-O6-H32 -177°; C1-C2-O7-N8 168°; hydrogen bond O5-H···O7 1.96 Å", "energy_above_the_lowest_kcal_per_mol": 0.00}
{"conformer": "2", "shape": "C1-C2-C3-B4 -69°; C2-C3-B4-O5 -20°; C3-B4-O5-H31 -178°; C3-B4-O6-H32 -2°; C1-C2-O7-N8 -64°; C9 on C10 axial; F13 on C12 axial; C15 on C14 equatorial; C18 on C14 axial; O22 on C23 equatorial; C12 on C14 equatorial; C15 on C14 axial; N21 on C20 equatorial; C24 on C23 axial", "energy_above_the_lowest_kcal_per_mol": 1.63}
{"conformer": "3", "shape": "C1-C2-C3-B4 -174°; C2-C3-B4-O5 64°; C3-B4-O5-H31 178°; C3-B4-O6-H32 8°; C1-C2-O7-N8 178°; C9 on C10 axial; F13 on C12 axial; C15 on C14 equatorial; C18 on C14 axial; O22 on C23 equatorial; C12 on C14 equatorial; C15 on C14 axial; N21 on C20 equatorial; C24 on C23 axial", "energy_above_the_lowest_kcal_per_mol": 4.47}
{"conformer": "4", "shape": "C1-C2-C3-B4 -68°; C2-C3-B4-O5 157°; C3-B4-O5-H31 177°; C3-B4-O6-H32 -178°; C1-C2-O7-N8 167°; C9 on C10 axial; F13 on C12 axial; C15 on C14 equatorial; C18 on C14 axial; O22 on C23 equatorial; C12 on C14 equatorial; C15 on C14 axial; N21 on C20 equatorial; C24 on C23 axial", "energy_above_the_lowest_kcal_per_mol": 4.67}
{"conformer": "5", "shape": "C1-C2-C3-B4 -71°; C2-C3-B4-O5 63°; C3-B4-O5-H31 180°; C3-B4-O6-H32 1°; C1-C2-O7-N8 70°", "energy_above_the_lowest_kcal_per_mol": 5.36}

**CC(=O)Oc1cc(Br)cc(-c2ccccc2)c1**

{"conformer": "1", "shape": "C1-C2-O4-C5 178°; C2-O4-C5-C6 128°; C9-C10-C11-C12 -141°", "energy_above_the_lowest_kcal_per_mol": 0.00}
{"conformer": "2", "shape": "C1-C2-O4-C5 179°; C2-O4-C5-C6 62°; C9-C10-C11-C12 141°", "energy_above_the_lowest_kcal_per_mol": 0.37}
{"conformer": "3", "shape": "C1-C2-O4-C5 -180°; C2-O4-C5-C6 63°; C9-C10-C11-C12 39°", "energy_above_the_lowest_kcal_per_mol": 0.38}
{"conformer": "4", "shape": "C1-C2-O4-C5 178°; C2-O4-C5-C6 56°; C9-C10-C11-C12 37°", "energy_above_the_lowest_kcal_per_mol": 0.42}